## Tautomers, computed (isolated molecules, 298.15 K, machine-learned potential, ±0.5 kcal/mol)

{"tautomer_a": "CC(=O)OC(CO)C[N+](=O)[O-]", "tautomer_b": "C=C(O)OC(CO)C[N+](=O)[O-]", "delta_h_a_to_b_kcal_per_mol": 27.3, "delta_g_a_to_b_kcal_per_mol": 27.2}
{"tautomer_a": "CC(=O)OC(CO)C[N+](=O)[O-]", "tautomer_b": "CC(=O)OC(C=[N+]([O-])O)CO", "delta_h_a_to_b_kcal_per_mol": 12.8, "delta_g_a_to_b_kcal_per_mol": 12.2}
{"tautomer_a": "CC(=O)OC(CO)C[N+](=O)[O-]", "tautomer_b": "C=C(O)OC(C=[N+]([O-])O)CO", "delta_h_a_to_b_kcal_per_mol": 36.2, "delta_g_a_to_b_kcal_per_mol": 37.2}
{"tautomer_a": "N#CCC(O)C(O)C(=O)O", "tautomer_b": "N#CCC(O)C(=O)C(O)O", "delta_h_a_to_b_kcal_per_mol": 17.4, "delta_g_a_to_b_kcal_per_mol": 17.2}
{"tautomer_a": "N#CCC(O)C(O)C(=O)O", "tautomer_b": "N#CCC(O)C(O)=C(O)O", "delta_h_a_to_b_kcal_per_mol": 24.9, "delta_g_a_to_b_kcal_per_mol": 23.9}
{"tautomer_a": "N#CCC(O)C(O)C(=O)O", "tautomer_b": "N#CCC(=O)C(O)C(O)O", "delta_h_a_to_b_kcal_per_mol": 14.6, "delta_g_a_to_b_kcal_per_mol": 14.4}
{"tautomer_a": "N#CCC(O)C(O)C(=O)O", "tautomer_b": "N#CCC(O)=C(O)C(O)O", "delta_h_a_to_b_kcal_per_mol": 24.5, "delta_g_a_to_b_kcal_per_mol": 24.5}
{"tautomer_a": "O=C(O)CCC(C(=O)O)c1ccc([N+](=O)[O-])cc1", "tautomer_b": "O=C(O)C(CC=C(O)O)c1ccc([N+](=O)[O-])cc1", "delta_h_a_to_b_kcal_per_mol": 20.5, "delta_g_a_to_b_kcal_per_mol": 21.1}
{"tautomer_a": "O=C(O)CCC(C(=O)O)c1ccc([N+](=O)[O-])cc1", "tautomer_b": "O=[N+]([O-])c1ccc(C(CC=C(O)O)=C(O)O)cc1", "delta_h_a_to_b_kcal_per_mol": 43.8, "delta_g_a_to_b_kcal_per_mol": 44.5}
{"tautomer_a": "O=C(O)CCC(C(=O)O)c1ccc([N+](=O)[O-])cc1", "tautomer_b": "O=C(O)CCC(=C(O)O)c1ccc([N+](=O)[O-])cc1", "delta_h_a_to_b_kcal_per_mol": 16.1, "delta_g_a_to_b_kcal_per_mol": 17.1}